**Heats of reaction, calculated (gas phase, 298.15 K, ±3 kJ/mol)**

reaction,type,ΔH (kJ/mol),ΔG (kJ/mol)
CC(C)(C)CC=CCC(N)=O + O (water) = CC(C)(C)CC(O)CCC(N)=O,addition of water to the C=C bond,-43,9
CC(C)(C)CC=CCC(N)=O + C (methane) = CC (ethane) + CC(C)CC=CCC(N)=O,exchange of groups with methane,22,15
CC(C)(C)CC=CCC(N)=O + [H][H] (hydrogen) = CC(C)(C)CCCCC(N)=O,hydrogenation of the C=C bond,-113,-77
CC(C)(C)CC=CCC(N)=O + BrBr (bromine) = CC(C)(C)CC(Br)C(Br)CC(N)=O,addition of bromine to the C=C bond,-111,-60
CC(C)(C)CC=CCC=O + O (water) = CC(C)(C)CC=CCC(O)O,hydration of the carbonyl group,-33,19
CC(C)(C)CC=CCC=O + Cl (hydrogen chloride) = CC(C)(C)CC(Cl)CCC=O,addition of hydrogen chloride to the C=C bond,-63,-13
CC(C)(C)CC=CCC=O + Br (hydrogen bromide) = CC(C)(C)CC(Br)CCC=O,addition of hydrogen bromide to the C=C bond,-70,-20
CC(C)(C)CC=CCC=O + C (methane) = CC=CCC(C)(C)C + CC=O (acetaldehyde),exchange of groups with methane,7,-2
CC(C)(C)CC=CCCc1ccccc1 + O (water) = CC(C)(C)CC(O)CCCc1ccccc1,addition of water to the C=C bond,-28,19
CC(C)(C)CC=CCCc1ccccc1 + BrBr (bromine) = CC(C)(C)CC(Br)C(Br)CCc1ccccc1,addition of bromine to the C=C bond,-119,-67
CC(C)(C)CC=CCCc1ccccc1 + O[N+](=O)[O-] (nitric acid) = CC(C)(C)CC=CCCc1cccc([N+](=O)[O-])c1 + O (water),nitration of the aromatic ring with nitric acid,-126,-118
CC(C)(C)CC=CCCc1ccccc1 + ClCl (chlorine) = CC(C)(CCl)CC=CCCc1ccccc1 + Cl (hydrogen chloride),chlorination of a saturated carbon,-127,-122